Electron affinities of radicals, computed (isolated molecules, 298.15 K, from a machine-learned potential, ±0.5 kcal/mol):

radical,anion,electron affinity (kcal/mol)
CC(C)(C)c1cc(C[NH])no1,CC(C)(C)c1cc(C[NH-])no1,26.5
[C]#CC1CCC(c2ccco2)C1=O,[C-]#CC1CCC(c2ccco2)C1=O,79.2
C#C[C]1CCC(c2ccco2)C1=O,C#C[C-]1CCC(c2ccco2)C1=O,51.5
C#CC1CC[C](c2ccco2)C1=O,C#CC1CC[C-](c2ccco2)C1=O,45.9
[N-]=[N+]=NC=C[CH]C(=O)O,[N-]=[N+]=NC=C[CH-]C(=O)O,45.3
[N-]=[N+]=NC=CCC([O])=O,[N-]=[N+]=NC=CCC(=O)[O-],84.2
Cc1cc(C[NH])on1,Cc1cc(C[NH-])on1,29.6